**Isomers, calculated (gas phase, 298.15 K)**

C6H12N2O2 (±0.8 kJ/mol):

isomer: ΔH relative to the lowest isomer listed (kJ/mol)
CC(C)C/C=N/C[N+](=O)[O-]: 0.0
CC(C)C/C=N\C[N+](=O)[O-]: 12.8

C16H17N (±1.1 kJ/mol):

C/C(=C/c1ccc(N)cc1)c1ccc(C)cc1: 0.0
C/C(=C\c1ccc(N)cc1)c1ccc(C)cc1: 1.3

C13H16F3N (±1.1 kJ/mol):

FC(F)(F)[C@H]1CCC[C@@H](Cc2ccccc2)N1: 0.0
FC(F)(F)[C@H]1CCC[C@H](Cc2ccccc2)N1: 6.4

C12H22N2O4S2 (±1.3 kJ/mol):

NS(=O)(=O)CN(C1CC1)S(=O)(=O)[C@H]1CC[C@@H]2CCC[C@@H]21: 0.0
NS(=O)(=O)CN(C1CC1)S(=O)(=O)[C@H]1CC[C@H]2CCC[C@H]21: 3.8
NS(=O)(=O)CN(C1CC1)S(=O)(=O)[C@H]1CC[C@H]2CCC[C@@H]21: 28.0
NS(=O)(=O)CN(C1CC1)S(=O)(=O)[C@H]1CC[C@@H]2CCC[C@H]21: 36.2

C6H9BO5 (±0.9 kJ/mol):

C=CO[C@H](/C=C/C(=O)O)B(O)O: 0.0
C=CO[C@H](/C=C\C(=O)O)B(O)O: 2.6

C10H15F3 (±2 kJ/mol):

C=CC[C@@H]1CC[C@@H](C(F)(F)F)CC1: 0.0
FC(F)(F)[C@H]1CCC[C@@H](C2CC2)C1: 24.0
FC(F)(F)[C@@H]1CC[C@@H](C2CC2)CC1: 24.2